# Tautomers (calculated, gas phase, 298.15 K, machine-learned potential, ±0.03 eV)

| tautomer A | tautomer B | ΔH (A to B) (eV) | ΔG (A to B) (eV) |
| --- | --- | --- | --- |
| COP(=O)(OC)Oc1cccc(C=[N+]([O-])O)c1 | COP(=O)(OC)Oc1cccc(C[N+](=O)[O-])c1 | -0.387 | -0.392 |
| COP(=O)(OC)c1cccc(C=C(O)O)c1 | COP(=O)(OC)c1cccc(CC(=O)O)c1 | -0.931 | -0.926 |